Dissociation curves (calculated, isolated molecules, molecules kept rigid in the shapes that they have in contact, zero with the same shapes far apart, ±0.1 kcal/mol)

FCCOCF and hydrogen fluoride (F), F···H

| distance (Å) | energy (kcal/mol) |
| --- | --- |
| 1.38 | -2.1 |
| 1.58 | -6.7 |
| 1.78 | -7.6 |
| 1.98 | -7.1 |
| 2.18 | -6.2 |
| 2.48 | -4.8 |
| 2.78 | -3.6 |
| 3.28 | -2.1 |
| 3.78 | -1.1 |
| 4.78 | -0.2 |
| 5.78 | 0.0 |
| 7.78 | 0.1 |

NCC(=O)C=O and fluorobenzene (Fc1ccccc1), C···C

| distance (Å) | energy (kcal/mol) |
| --- | --- |
| 2.86 | -2.4 |
| 3.06 | -5.1 |
| 3.26 | -5.7 |
| 3.46 | -5.3 |
| 3.66 | -4.7 |
| 3.96 | -3.5 |
| 4.26 | -2.6 |
| 4.76 | -1.6 |
| 5.26 | -0.9 |
| 6.26 | -0.4 |
| 7.26 | -0.2 |
| 9.26 | -0.1 |

pyrrole (c1cc[nH]c1) and isobutane (CC(C)C), N···C

| distance (Å) | energy (kcal/mol) |
| --- | --- |
| 3.16 | -1.2 |
| 3.36 | -2.5 |
| 3.56 | -2.8 |
| 3.76 | -2.6 |
| 3.96 | -2.3 |
| 4.26 | -1.7 |
| 4.56 | -1.3 |
| 5.06 | -0.7 |
| 5.56 | -0.4 |
| 6.56 | -0.2 |
| 7.56 | -0.1 |
| 9.56 | 0.0 |

tetramethylammonium (C[N+](C)(C)C) and chlorobenzene (Clc1ccccc1), H···Cl

| distance (Å) | energy (kcal/mol) |
| --- | --- |
| 2.48 | -7.5 |
| 2.68 | -9.6 |
| 2.88 | -10.2 |
| 3.08 | -9.8 |
| 3.28 | -9.1 |
| 3.58 | -7.7 |
| 3.88 | -6.4 |
| 4.38 | -4.7 |
| 4.88 | -3.5 |
| 5.88 | -2.0 |
| 6.88 | -1.2 |
| 8.88 | -0.4 |

COCOCS and formamide (NC=O), O···H

| distance (Å) | energy (kcal/mol) |
| --- | --- |
| 1.57 | -2.7 |
| 1.77 | -6.8 |
| 1.97 | -7.6 |
| 2.17 | -7.2 |
| 2.37 | -6.2 |
| 2.67 | -4.7 |
| 2.97 | -3.4 |
| 3.47 | -2.0 |
| 3.97 | -1.2 |
| 4.97 | -0.5 |
| 5.97 | -0.3 |
| 7.97 | -0.1 |

methane (C) and benzonitrile (N#Cc1ccccc1), C···C

| distance (Å) | energy (kcal/mol) |
| --- | --- |
| 3.21 | -0.6 |
| 3.41 | -1.4 |
| 3.61 | -1.5 |
| 3.81 | -1.4 |
| 4.01 | -1.2 |
| 4.31 | -0.9 |
| 4.61 | -0.7 |
| 5.11 | -0.4 |
| 5.61 | -0.2 |
| 6.61 | -0.1 |
| 7.61 | 0.0 |
| 9.61 | 0.0 |